Geometry, calculated (isolated molecules, Å, at the energy minimum)

O=CC(=O)c1[nH]ccc1C[C@H](O)C(=O)CBr, C10H10BrNO4:

26
O=CC(=O)c1[nH]ccc1C[C@H](O)C(=O)CBr
C 2.496 -0.340 0.992
H 1.892 0.454 1.420
H 0.392 1.876 -1.836
H 2.609 0.917 -1.516
O 1.816 -1.942 -0.617
C -2.556 -0.840 -1.127
C -1.479 -0.238 -1.756
H 1.410 -1.287 -2.459
O -0.051 1.298 2.079
N -2.482 -0.580 0.193
H -1.259 -0.266 -2.808
C 1.723 0.285 -1.422
C -1.045 0.644 1.777
H -1.620 0.760 3.886
Br 4.299 0.365 0.812
C -1.363 0.186 0.453
C -0.717 0.413 -0.772
O 1.467 -0.340 -2.650
C 2.003 -0.771 -0.365
C 0.542 1.183 -1.008
H 0.807 1.764 -0.128
H -3.358 -1.432 -1.532
O -2.980 -0.354 2.880
H -3.123 -0.871 0.913
C -1.977 0.316 2.943
H 2.554 -1.199 1.649

Rotational constants (GHz): 0.633, 0.247, 0.197

O=CC(=O)c1coc(C#Cc2ccnc(OC(F)(F)F)c2)n1, C13H5F3N2O4:

27
O=CC(=O)c1coc(C#Cc2ccnc(OC(F)(F)F)c2)n1
C 0.121 -0.035 -0.956
C 1.979 -1.058 -3.712
F -0.454 1.052 6.481
H -3.285 1.963 3.150
C 1.048 -0.280 -4.330
H 0.696 -0.786 2.495
C -2.408 1.361 2.955
F 0.325 -0.892 6.950
C -0.506 -0.231 6.161
N -1.810 0.838 4.037
C -0.817 0.376 1.471
H 2.815 -1.636 -4.055
C 0.894 0.034 -5.755
H 1.677 -0.240 -7.788
O 1.725 -1.047 -2.386
C -1.961 1.164 1.664
H -2.474 1.606 0.824
O 0.019 0.748 -6.195
F -1.732 -0.676 6.383
C 1.880 -0.561 -6.754
C -0.188 -0.174 2.580
O -0.084 -0.468 4.887
C 0.626 -0.243 -2.259
C -0.745 0.104 3.825
C -0.306 0.147 0.160
N 0.183 0.236 -3.374
O 2.783 -1.302 -6.458

Rotational constants (GHz): 1.082, 0.070, 0.066

O=CC(=O)c1nnn[nH]1, C3H2N4O2:

11
O=CC(=O)c1nnn[nH]1
O -0.211 0.016 -2.322
C 0.081 0.244 -1.173
N -0.150 -0.333 1.262
O 1.351 1.732 0.234
H 1.358 1.932 -1.786
N -0.785 -1.246 1.994
H 0.433 0.382 1.668
N -1.234 -1.591 -0.116
C 1.018 1.411 -0.880
N -1.433 -1.997 1.155
C -0.429 -0.549 -0.036

Rotational constants (GHz): 3.357, 1.424, 1.000

O=C[C@H](/C=N/[C@H]1CCCCS1)Sc1cc(O)nc(OC(F)(F)F)c1, C14H15F3N2O3S2:

39
O=C[C@H](/C=N/[C@H]1CCCCS1)Sc1cc(O)nc(OC(F)(F)F)c1
H 1.724 -1.788 3.416
F 4.339 -1.003 -1.967
C 1.167 2.759 0.374
O 0.789 -1.935 3.233
H 2.166 2.705 -0.066
H -2.640 1.745 1.220
C 0.177 3.148 -0.713
C 0.675 -2.080 1.901
H 0.170 2.404 -1.510
C -2.692 -0.103 -0.391
F 2.357 -0.156 -1.917
C -0.553 1.414 1.665
S -2.276 -2.794 -0.732
C -1.939 -0.753 -2.668
H 0.850 0.642 0.238
C 0.822 1.416 1.007
S -1.511 3.336 -0.085
H -3.514 -0.070 0.331
H 0.426 -2.447 -1.871
C -0.693 -2.438 -0.012
C -1.685 1.704 0.683
C 3.266 -0.839 -1.218
O -1.154 -1.444 -3.260
H -0.596 2.169 2.452
C 1.643 -2.111 -0.132
H 1.186 3.538 1.140
F 3.592 -0.090 -0.168
N 1.778 -1.984 1.178
H -1.456 -2.379 2.008
H -0.742 0.443 2.128
N -1.705 0.692 -0.359
H -3.758 -1.334 -1.758
H -2.181 0.266 -3.008
C -0.593 -2.310 1.364
C -2.723 -1.177 -1.434
H 0.425 4.114 -1.150
C 0.459 -2.346 -0.799
H 1.577 1.153 1.750
O 2.821 -2.066 -0.870

Rotational constants (GHz): 0.228, 0.195, 0.158

O=C[C@H](/C=N/[C@@H]1CCCCS1)Sc1cc(O)nc(OC(F)(F)F)c1, C14H15F3N2O3S2:

39
O=C[C@H](/C=N/[C@@H]1CCCCS1)Sc1cc(O)nc(OC(F)(F)F)c1
H 2.726 0.999 -0.758
F -1.678 -3.642 -0.518
C -0.304 -0.745 -1.960
O -1.356 4.229 1.323
H -2.036 0.286 1.902
S 0.162 1.628 3.381
O -2.369 -1.993 0.827
H 1.947 -0.635 3.294
C -0.014 0.017 2.658
H 0.847 3.590 2.300
H -1.024 -0.250 -1.306
C 1.026 -0.891 2.794
H 2.296 1.845 1.200
C -1.216 -1.654 1.499
S 1.296 -0.815 -1.116
C -2.562 -3.269 0.398
C -0.973 3.086 1.331
C 0.220 1.417 -3.153
C 1.258 2.023 0.899
F -2.538 -4.149 1.388
H -1.193 -0.077 -3.786
H 0.235 1.897 -4.132
H -1.590 2.266 0.939
O 1.835 -3.058 2.367
C 1.691 0.955 -1.120
C -1.183 -0.365 2.002
C 0.373 2.693 1.900
C 1.598 1.562 -2.515
N -0.253 -2.545 1.615
H 0.490 -0.573 -3.942
C 0.844 -2.161 2.252
H 1.859 2.620 -2.441
C -0.214 -0.036 -3.302
F -3.763 -3.295 -0.156
N 0.787 1.649 -0.217
H 1.544 -3.856 1.913
H 2.352 1.078 -3.139
H -0.513 1.952 -2.546
H -0.608 -1.784 -2.074

Rotational constants (GHz): 0.245, 0.170, 0.138

O=C[C@H](/C=N\[C@@H]1CCCCS1)Sc1cc(O)nc(OC(F)(F)F)c1, C14H15F3N2O3S2:

39
O=C[C@H](/C=N\[C@@H]1CCCCS1)Sc1cc(O)nc(OC(F)(F)F)c1
S 2.594 -2.396 1.572
N -2.294 4.196 -1.240
H 0.606 -2.578 0.239
C 2.970 -4.077 1.017
C 0.676 -4.970 1.580
C -1.060 4.603 -1.472
C -2.434 2.939 -0.846
H -4.271 3.249 -0.779
C 0.153 -3.619 2.054
H 2.493 -6.118 1.440
H -0.136 0.742 1.500
H 4.042 -4.195 1.169
F -2.705 6.257 -3.072
H 0.151 -5.764 2.112
S 1.378 1.574 -0.766
H 1.746 -0.659 -0.377
F -2.624 6.964 -1.042
H 1.050 4.247 -1.557
H 0.340 -3.482 3.120
C 2.179 -5.128 1.780
C 0.788 -2.458 1.311
O -1.039 -1.349 -1.219
O -0.848 5.899 -1.883
H -1.609 1.041 -0.338
C -1.902 6.723 -2.126
H 2.421 -5.055 2.842
C -1.383 2.042 -0.665
C -0.074 -0.662 -1.427
O -3.681 2.507 -0.604
H 2.774 -4.153 -0.055
C 0.263 -0.177 1.078
N 0.258 -1.204 1.823
C -0.100 2.511 -0.922
C 0.812 -0.083 -0.331
C 0.077 3.834 -1.339
H 0.441 -5.097 0.519
H -0.926 -3.558 1.897
H 0.259 -0.411 -2.448
F -1.387 7.867 -2.545

Rotational constants (GHz): 0.679, 0.068, 0.065